## Enthalpies of isomers of C13H11ClO2 (computed, isolated molecules, 298.15 K, machine-learned potential, ±0.3 kcal/mol)

isomer: enthalpy above the lowest of these (kcal/mol)
- O=C(O)[C@@H]1C=C[C@H](c2ccc(Cl)cc2)C=C1: 0.0
- O=C(O)[C@@H]1C=C[C@@H](c2ccc(Cl)cc2)C=C1: 0.8